Calculated positions (Å), relaxed molecules. Atoms in the order of the SMILES, hydrogens last

F1: at (0.902, 2.530, 1.353)
C2: at (-0.035, 2.728, 0.345)
C3: at (-0.677, 1.422, -0.031)
O4: at (0.236, 0.560, -0.689)
C5: at (0.856, -0.366, 0.162)
O6: at (-0.037, -1.353, 0.614)
C7: at (-0.525, -2.185, -0.409)
S8: at (0.695, -3.347, -1.086)
H9: at (-0.784, 3.427, 0.720)
H10: at (0.487, 3.160, -0.506)
H11: at (-1.489, 1.628, -0.730)
H12: at (-1.100, 0.935, 0.850)
H13: at (1.240, 0.110, 1.061)
H14: at (1.658, -0.814, -0.423)
H15: at (-1.354, -2.740, 0.015)
H16: at (-0.870, -1.603, -1.264)
H17: at (0.799, -4.092, 0.019)

Bonds of each atom but hydrogen, with their lengths:
F1: C2 1.390
C2: F1 1.390, C3 1.503, H9 1.091, H10 1.088
C3: C2 1.503, O4 1.418, H11 1.091, H12 1.092
O4: C3 1.418, C5 1.402
C5: O4 1.402, O6 1.406, H13 1.087, H14 1.089
O6: C5 1.406, C7 1.406
C7: O6 1.406, S8 1.816, H15 1.084, H16 1.090
S8: C7 1.816, H17 1.337

SMILES: FCCOCOCS


F1: at (-0.992, -2.371, 0.338)
C2: at (-0.799, -1.505, -0.666)
F3: at (0.307, -1.882, -1.311)
F4: at (-1.822, -1.627, -1.506)
C5: at (-0.676, -0.100, -0.126)
C6: at (0.476, 0.103, 0.848)
C7: at (1.003, 1.463, 0.400)
N8: at (0.470, 1.658, -0.969)
N9: at (-0.412, 0.839, -1.256)
H10: at (-1.648, 0.168, 0.287)
H11: at (1.232, -0.669, 0.714)
H12: at (0.150, 0.091, 1.883)
H13: at (0.625, 2.292, 0.999)
H14: at (2.086, 1.542, 0.362)

Bonds of each atom but hydrogen, with their lengths:
F1: C2 1.340
C2: F1 1.340, F3 1.335, F4 1.329, C5 1.510
F3: C2 1.335
F4: C2 1.329
C5: C2 1.510, C6 1.522, N9 1.493, H10 1.090
C6: C5 1.522, C7 1.526, H11 1.089, H12 1.085
C7: C6 1.526, N8 1.482, H13 1.090, H14 1.087
N8: C7 1.482, N9 1.237
N9: C5 1.493, N8 1.237

Double bond: N8=N9

SMILES: FC(F)(F)[C@H]1CCN=N1